# Geometry and vibrations of CCCOc1cccc(CO)c1, C10H14O2 (calculated, isolated molecules, Å, at the energy minimum)

26
C10H14O2
C 0.95 -3.34 -1.93
C -0.12 -3.25 -0.86
C -0.08 -1.94 -0.10
O -0.39 -0.90 -1.03
C -0.43 0.37 -0.55
C -0.79 1.35 -1.47
C -0.86 2.67 -1.08
C -0.58 3.04 0.24
C -0.23 2.06 1.16
C 0.06 2.42 2.59
O 1.27 1.84 3.07
C -0.16 0.72 0.77
H 1.94 -3.25 -1.50
H 0.90 -4.30 -2.45
H 0.83 -2.55 -2.67
H -1.11 -3.36 -1.29
H 0.00 -4.05 -0.13
H 0.92 -1.77 0.32
H -0.81 -1.93 0.71
H -1.00 1.05 -2.49
H -1.14 3.43 -1.80
H -0.63 4.07 0.55
H -0.71 2.04 3.25
H 0.08 3.51 2.70
H 1.97 2.09 2.47
H 0.13 -0.02 1.50

Harmonic vibrations (cm^-1): 34, 48, 59, 116, 143, 160, 204, 246, 274, 307, 310, 394, 426, 457, 465, 544, 605, 637, 707, 740, 789, 804, 874, 900, 911, 939, 953, 988, 994, 1012, 1030, 1059, 1103, 1108, 1144, 1177, 1181, 1200, 1208, 1280, 1297, 1308, 1320, 1357, 1377, 1386, 1418, 1422, 1429, 1480, 1487, 1504, 1514, 1517, 1521, 1532, 1646, 1651, 3006, 3028, 3042, 3042, 3058, 3088, 3092, 3116, 3133, 3180, 3195, 3209, 3215, 3834
Zero-point energy: 140.0 kcal/mol
Entropy at 298.15 K (vibrations below 60 cm^-1 counted as 60): 460.8 J/(mol K)
Rotational constants (GHz): 1.537, 0.493, 0.393